Calculated electron affinities of radicals (gas phase, 298.15 K, from a machine-learned potential, ±2 kJ/mol):

radical: anion, electron affinity (kJ/mol)
- CC[C](N)C(=O)OCC(C)(C)C: CC[C-](N)C(=O)OCC(C)(C)C, 99
- CCC([NH])C(=O)OCC(C)(C)C: CCC([NH-])C(=O)OCC(C)(C)C, 130